Dog cut from magnesium oxide, Mg24O24, heated, 1.5 ps at each temperature, computed:

temperature (K): 300, 700, 1100, 1600, 2200
bonds left from before heating: 98%, 95%, 89%, 82%, 67%
pieces: 1, 1, 1, 1, 1
outcome: holds its shape, holds its shape, bends but holds, rearranges, loses its order